Electron affinities of radicals (calculated, gas phase, 298.15 K, ±0.03 eV)

radical	anion	electron affinity (eV)
COC1CC([N]N)CO1	COC1CC([N-]N)CO1	0.308
COC1CC(N[NH])CO1	COC1CC(N[NH-])CO1	0.233
COC1CC([O])(NC(=O)c2nnc[nH]2)CC1NCc1ccnnn1	COC1CC([O-])(NC(=O)c2nnc[nH]2)CC1NCc1ccnnn1	3.121
COC1CC(O)([N]C(=O)c2nnc[nH]2)CC1NCc1ccnnn1	COC1CC(O)([N-]C(=O)c2nnc[nH]2)CC1NCc1ccnnn1	4.016
COC1CC(O)(NC(=O)C2=NN=C[N]2)CC1NCc1ccnnn1	COC1CC(O)(NC(=O)c2nnc[n-]2)CC1NCc1ccnnn1	4.286
COC1CC(O)(NC(=O)c2nnc[nH]2)CC1[N]Cc1ccnnn1	COC1CC(O)(NC(=O)c2nnc[nH]2)CC1[N-]Cc1ccnnn1	1.913
COC1CC([O])([N+](=O)[O-])c2nnc(N(C)c3cnn[nH]3)nc2O1	COC1CC([O-])([N+](=O)[O-])c2nnc(N(C)c3cnn[nH]3)nc2O1	4.213